**Effects of one substituent (calculated, gas phase, 298.15 K, machine-learned potential, ±0.5 kcal/mol)**

Bond dissociation enthalpy:

substituent: molecule, product, bond dissociation enthalpy (kcal/mol)
- amino: Nc1cocc1CO, Nc1co[c]c1CO + [H], 119.2
- ethyl: CCc1cocc1CO, CCc1co[c]c1CO + [H], 119.3
- methyl: Cc1cocc1CO, Cc1co[c]c1CO + [H], 119.4
- vinyl: C=Cc1cocc1CO, C=Cc1co[c]c1CO + [H], 119.7
- methoxy: COc1cocc1CO, COc1co[c]c1CO + [H], 119.7
- ethynyl: C#Cc1cocc1CO, C#Cc1co[c]c1CO + [H], 120.1
- carbamoyl: NC(=O)c1cocc1CO, NC(=O)c1co[c]c1CO + [H], 120.2
- methylsulfonyl: CS(=O)(=O)c1cocc1CO, CS(=O)(=O)c1co[c]c1CO + [H], 120.8

- methylthio: CSc1cocc1C(=O)O, CSc1co[c]c1C(=O)O + [H], 120.0
- tert-butyl: CC(C)(C)c1cocc1C(=O)O, CC(C)(C)c1co[c]c1C(=O)O + [H], 120.2
- phenyl: O=C(O)c1cocc1-c1ccccc1, O=C(O)c1[c]occ1-c1ccccc1 + [H], 120.6
- mercapto: O=C(O)c1cocc1S, O=C(O)c1[c]occ1S + [H], 120.6
- acetoxy: CC(=O)Oc1cocc1C(=O)O, CC(=O)Oc1co[c]c1C(=O)O + [H], 120.6
- fluoro: O=C(O)c1cocc1F, O=C(O)c1[c]occ1F + [H], 120.9
- ethynyl: C#Cc1cocc1C(=O)O, C#Cc1co[c]c1C(=O)O + [H], 121.0
- trifluoromethyl: O=C(O)c1cocc1C(F)(F)F, O=C(O)c1[c]occ1C(F)(F)F + [H], 121.7

Deprotonation enthalpy:

substituent: molecule, product, deprotonation enthalpy (kcal/mol)
- methylsulfonyl: CS(=O)(=O)CNC(=O)NC[N+](=O)[O-], CS(=O)(=O)CNC(=O)[N-]C[N+](=O)[O-], 330.0
- carbamoyl: NC(=O)CNC(=O)NC[N+](=O)[O-], NC(=O)CNC(=O)[N-]C[N+](=O)[O-], 334.9
- chloro: O=C(NCCl)NC[N+](=O)[O-], O=C([N-]C[N+](=O)[O-])NCCl, 335.1
- acetoxy: CC(=O)OCNC(=O)NC[N+](=O)[O-], CC(=O)OCNC(=O)[N-]C[N+](=O)[O-], 340.1
- phenyl: O=C(NCc1ccccc1)NC[N+](=O)[O-], O=C([N-]C[N+](=O)[O-])NCc1ccccc1, 340.4
- benzyl: O=C(NCCc1ccccc1)NC[N+](=O)[O-], O=C([N-]C[N+](=O)[O-])NCCc1ccccc1, 341.3
- ethyl: CCCNC(=O)NC[N+](=O)[O-], CCCNC(=O)[N-]C[N+](=O)[O-], 343.9
- H: CNC(=O)NC[N+](=O)[O-], CNC(=O)[N-]C[N+](=O)[O-], 344.9